Bond dissociation enthalpies of C=CCOC(C=C)S(C)(=O)=O (calculated, gas phase, 298.15 K, some bonds left out, ±2 kJ/mol):

bond: radicals formed; bond dissociation enthalpy (kJ/mol)
C-S: C=C[CH]OCC=C + C[S](=O)=O; 226
C-O: C=CC[O] + C=C[CH]S(C)(=O)=O; 311
C-H: C=C[CH]OC(C=C)S(C)(=O)=O + [H] (hydrogen atom); 347
C-H: C=CCO[C](C=C)S(C)(=O)=O + [H] (hydrogen atom); 356
C-C: C=CCO[CH]S(C)(=O)=O + [CH]=C (vinyl radical); 416
C-C: [CH]=C (vinyl radical) + [CH2]OC(C=C)S(C)(=O)=O; 417
C-H: [CH2]S(=O)(=O)C(C=C)OCC=C + [H] (hydrogen atom); 439
C-H: C=[C]COC(C=C)S(C)(=O)=O + [H] (hydrogen atom); 459
C-H: C=[C]C(OCC=C)S(C)(=O)=O + [H] (hydrogen atom); 466
C-H: [CH]=CCOC(C=C)S(C)(=O)=O + [H] (hydrogen atom); 468
C-H: [CH]=CC(OCC=C)S(C)(=O)=O + [H] (hydrogen atom); 472